Reaction thermochemistry, calculated (gas phase, 298.15 K, machine-learned potential, ±3 kJ/mol)

reaction                                                                      type                                          ΔH (kJ/mol)  Gibbs energy of reaction (kJ/mol)  log10 K
C=CSC(C=C)c1ccc(C#N)cc1 + hydrogen bromide (Br) = C=CC(SC(C)Br)c1ccc(C#N)cc1  addition of hydrogen bromide to the C=C bond  -80.1        -31.5                              5.5